Calculated bond strengths (isolated molecules, 298.15 K, ±0.5 kcal/mol):

**CC(=O)c1nc(N(C)C)cs1**

bond: radicals formed; bond dissociation enthalpy (kcal/mol)
- C-N: C[N]c1csc(C(C)=O)n1 + [CH3] (methyl radical); 71.1
- C-C: [CH3] (methyl radical) + CN(C)c1csc([C]=O)n1; 88.4
- C-H: [CH2]N(C)c1csc(C(C)=O)n1 + [H] (hydrogen atom); 91.8
- C-H: [CH2]C(=O)c1nc(N(C)C)cs1 + [H] (hydrogen atom); 95.9
- C-C: C[C]=O (acetyl radical) + CN(C)c1cs[c]n1; 98.4
- C-N: CC(=O)c1n[c]cs1 + C[N]C; 100.3
- C-H: CC(=O)c1nc(N(C)C)[c]s1 + [H] (hydrogen atom); 118.2

**C=CSC(C)C=C**

- C-S: C=C[S] + C=C[CH]C; 53.5
- C-C: C=C[CH]SC=C + [CH3] (methyl radical); 72.3
- C-H: C=CS[C](C)C=C + [H] (hydrogen atom); 81.3
- C-S: [CH]=C (vinyl radical) + C=CC(C)[S]; 86.6
- C-C: C=CS[CH]C + [CH]=C (vinyl radical); 94.6
- C-H: [CH2]C(C=C)SC=C + [H] (hydrogen atom); 101.7
- C-H: C=[C]SC(C)C=C + [H] (hydrogen atom); 103.8
- C-H: C=[C]C(C)SC=C + [H] (hydrogen atom); 109.6
- C-H: [CH]=CSC(C)C=C + [H] (hydrogen atom); 111.0
- C-H: [CH]=CC(C)SC=C + [H] (hydrogen atom); 111.8

**CCC1CN(CN)CCO1**

- C-N: CCC1C[N]CCO1 + [CH2]N; 76.5
- C-N: [CH2]N1CCOC(CC)C1 + [NH2] (amino radical); 80.9
- C-C: [CH2]C (ethyl radical) + NCN1C[CH]OCC1; 88.7
- C-C: [CH3] (methyl radical) + [CH2]C1CN(CN)CCO1; 90.8
- C-H: CCC1CN([CH]N)CCO1 + [H] (hydrogen atom); 93.0
- C-H: CCC1[CH]N(CN)CCO1 + [H] (hydrogen atom); 93.1
- C-H: CCC1CN(CN)[CH]CO1 + [H] (hydrogen atom); 93.2
- C-H: CC[C]1CN(CN)CCO1 + [H] (hydrogen atom); 96.1
- C-H: CCC1CN(CN)C[CH]O1 + [H] (hydrogen atom); 97.0
- C-H: C[CH]C1CN(CN)CCO1 + [H] (hydrogen atom); 100.0
- N-H: CCC1CN(C[NH])CCO1 + [H] (hydrogen atom); 101.4
- C-H: [CH2]CC1CN(CN)CCO1 + [H] (hydrogen atom); 102.2

**CC(C)(C)C1CCN(CN)CC1**

- C-N: CC(C)(C)C1CC[N]CC1 + [CH2]N; 76.9
- C-N: [CH2]N1CCC(C(C)(C)C)CC1 + [NH2] (amino radical); 80.4
- C-C: C[C](C)C (tert-butyl radical) + NCN1CC[CH]CC1; 83.8
- C-C: [CH3] (methyl radical) + C[C](C)C1CCN(CN)CC1; 85.8
- C-H: CC(C)(C)C1C[CH]N(CN)CC1 + [H] (hydrogen atom); 91.5
- C-H: CC(C)(C)C1CCN([CH]N)CC1 + [H] (hydrogen atom); 92.4
- C-H: CC(C)(C)[C]1CCN(CN)CC1 + [H] (hydrogen atom); 97.5
- C-H: CC(C)(C)C1[CH]CN(CN)CC1 + [H] (hydrogen atom); 99.7
- N-H: CC(C)(C)C1CCN(C[NH])CC1 + [H] (hydrogen atom); 100.5
- C-H: [CH2]C(C)(C)C1CCN(CN)CC1 + [H] (hydrogen atom); 101.7